Deprotonation enthalpies (calculated, gas phase, 298.15 K, from a machine-learned potential, ±0.5 kcal/mol)

**CC(=O)c1ccc(S(C)(=O)=O)[nH]1**

ion formed	atom	deprotonation enthalpy (kcal/mol)
CC(=O)c1ccc(S(C)(=O)=O)[n-]1	N	328.2
[CH2-]C(=O)c1ccc(S(C)(=O)=O)[nH]1	C	350.3
[CH2-]S(=O)(=O)c1ccc(C(C)=O)[nH]1	C	356.2

**CSc1ccc(S(C)(=O)=O)nc1**

ion formed	atom	deprotonation enthalpy (kcal/mol)
[CH2-]S(=O)(=O)c1ccc(SC)cn1	C	362.1

**Nc1cc(C(F)(F)F)[nH]n1**

ion formed	atom	deprotonation enthalpy (kcal/mol)
Nc1cc(C(F)(F)F)[n-]n1	N	340.8
[NH-]c1cc(C(F)(F)F)[nH]n1	N	364.4

**N#CC1C=C1C(F)(F)F**

ion formed	atom	deprotonation enthalpy (kcal/mol)
N#C[C-]1C=C1C(F)(F)F	C	368.2

**C#CCCC(=S)c1ccc(N)cc1**

ion formed	atom	deprotonation enthalpy (kcal/mol)
C#CCCC(=S)c1ccc([NH-])cc1	N	339.7
[C-]#CCCC(=S)c1ccc(N)cc1	C	373.2

**C=Cc1csc(C(C)=O)n1**

ion formed	atom	deprotonation enthalpy (kcal/mol)
C=Cc1csc(C([CH2-])=O)n1	C	354.8